Enthalpies of homolysis, computed (gas phase, 298.15 K, ±0.5 kcal/mol)

COC(=O)c1cccc(NC[N+](=O)[O-])c1:

bond: radicals formed, enthalpy of homolysis (kcal/mol)
C-H: COC(=O)c1[c]ccc(NC[N+](=O)[O-])c1 + [H] (hydrogen atom), 114.8
C-H: COC(=O)c1[c]c(NC[N+](=O)[O-])ccc1 + [H] (hydrogen atom), 113.5
C-H: COC(=O)c1c[c]cc(NC[N+](=O)[O-])c1 + [H] (hydrogen atom), 113.2
C-H: COC(=O)c1cc[c]c(NC[N+](=O)[O-])c1 + [H] (hydrogen atom), 112.6
C-C: CO[C]=O + O=[N+]([O-])CNc1c[c]ccc1, 107.8
C-N: COC(=O)c1c[c]ccc1 + [NH]C[N+](=O)[O-], 101.9
C-O: C[O] (methoxy radical) + O=[C]c1cccc(NC[N+](=O)[O-])c1, 101.0
C-H: [CH2]OC(=O)c1cccc(NC[N+](=O)[O-])c1 + [H] (hydrogen atom), 99.3
N-H: COC(=O)c1cccc([N]C[N+](=O)[O-])c1 + [H] (hydrogen atom), 93.5
C-O: [CH3] (methyl radical) + [O]C(=O)c1cccc(NC[N+](=O)[O-])c1, 88.0
C-H: COC(=O)c1cccc(N[CH][N+](=O)[O-])c1 + [H] (hydrogen atom), 83.3
C-N: COC(=O)c1cccc([NH])c1 + [CH2][N+](=O)[O-], 76.5
C-N: [CH2]Nc1cccc(C(=O)OC)c1 + O=[N+][O-], 54.4

C#CN1CCNCC1:

C-N: [C]#C + C1CNCC[N]1, 113.8
C-H: [C]#CN1CCNCC1 + [H] (hydrogen atom), 112.4
N-H: C#CN1CC[N]CC1 + [H] (hydrogen atom), 94.5
C-H: C#CN1[CH]CNCC1 + [H] (hydrogen atom), 93.7
C-H: C#CN1C[CH]NCC1 + [H] (hydrogen atom), 92.6

[SiH3]c1ccc(-c2ccccc2)s1:

C-C: [SiH3]c1cc[c]s1 + [c]1ccccc1 (phenyl radical), 123.2
C-H: [SiH3]c1c[c]c(-c2ccccc2)s1 + [H] (hydrogen atom), 115.0
C-H: [SiH3]c1[c]cc(-c2ccccc2)s1 + [H] (hydrogen atom), 114.5
C-H: [SiH3]c1ccc(-c2cc[c]cc2)s1 + [H] (hydrogen atom), 113.1
C-H: [SiH3]c1ccc(-c2c[c]ccc2)s1 + [H] (hydrogen atom), 112.7
C-H: [SiH3]c1ccc(-c2[c]cccc2)s1 + [H] (hydrogen atom), 112.7
C-Si: [SiH3] + [c]1ccc(-c2ccccc2)s1, 106.4
Si-H: [SiH2]c1ccc(-c2ccccc2)s1 + [H] (hydrogen atom), 90.0

Sc1coc(S)n1:

C-H: Sc1[c]oc(S)n1 + [H] (hydrogen atom), 121.0
C-S: Sc1co[c]n1 + [SH] (sulfanyl radical), 93.7
C-S: [SH] (sulfanyl radical) + Sc1n[c]co1, 93.4
S-H: [S]c1nc(S)co1 + [H] (hydrogen atom), 78.9
S-H: [S]c1coc(S)n1 + [H] (hydrogen atom), 78.4

N#Cc1ccc(C=NN)cc1:

C-C: [C]#N + NN=Cc1cc[c]cc1, 134.3
C-H: N#Cc1[c]cc(C=NN)cc1 + [H] (hydrogen atom), 114.4
C-H: N#Cc1c[c]c(C=NN)cc1 + [H] (hydrogen atom), 113.6
C-C: N#Cc1cc[c]cc1 + [CH]=NN, 109.9
C-H: N#Cc1ccc([C]=NN)cc1 + [H] (hydrogen atom), 102.0
N-H: N#Cc1ccc(C=N[NH])cc1 + [H] (hydrogen atom), 87.0
N-N: [N]=Cc1ccc(C#N)cc1 + [NH2] (amino radical), 65.2

O=[N+]([O-])CC=Cc1cccc([N+](=O)[O-])c1:

C-C: [CH]=CC[N+](=O)[O-] + O=[N+]([O-])c1c[c]ccc1, 117.4
C-H: O=[N+]([O-])CC=Cc1cc[c]c([N+](=O)[O-])c1 + [H] (hydrogen atom), 116.1
C-H: O=[N+]([O-])CC=Cc1[c]c([N+](=O)[O-])ccc1 + [H] (hydrogen atom), 115.9
C-H: O=[N+]([O-])CC=Cc1c[c]cc([N+](=O)[O-])c1 + [H] (hydrogen atom), 113.7
C-H: O=[N+]([O-])CC=Cc1[c]ccc([N+](=O)[O-])c1 + [H] (hydrogen atom), 112.9
C-H: O=[N+]([O-])C[C]=Cc1cccc([N+](=O)[O-])c1 + [H] (hydrogen atom), 110.2
C-H: O=[N+]([O-])CC=[C]c1cccc([N+](=O)[O-])c1 + [H] (hydrogen atom), 105.2
C-C: [CH2][N+](=O)[O-] + [CH]=Cc1cccc([N+](=O)[O-])c1, 100.2
C-H: O=[N+]([O-])[CH]C=Cc1cccc([N+](=O)[O-])c1 + [H] (hydrogen atom), 79.8
C-N: O=[N+]([O-])CC=Cc1c[c]ccc1 + O=[N+][O-], 72.9
C-N: O=[N+][O-] + [CH2]C=Cc1cccc([N+](=O)[O-])c1, 41.0

CCc1cccc(Cl)n1:

C-H: CCc1cc[c]c(Cl)n1 + [H] (hydrogen atom), 114.8
C-H: CCc1[c]ccc(Cl)n1 + [H] (hydrogen atom), 113.8
C-H: CCc1c[c]cc(Cl)n1 + [H] (hydrogen atom), 112.4
C-H: [CH2]Cc1cccc(Cl)n1 + [H] (hydrogen atom), 102.0
C-C: [CH2]C (ethyl radical) + Clc1ccc[c]n1, 100.3
C-Cl: CCc1ccc[c]n1 + [Cl] (chlorine atom), 92.8
C-H: C[CH]c1cccc(Cl)n1 + [H] (hydrogen atom), 87.2
C-C: [CH3] (methyl radical) + [CH2]c1cccc(Cl)n1, 78.9

C#COB(O)c1c(N(C)C)nc2cnnc(C(=O)O)c2c1C(F)F:

B-O: C#CO[B]c1c(N(C)C)nc2cnnc(C(=O)O)c2c1C(F)F + [OH] (hydroxyl radical), 149.8
C-H: [C]#COB(O)c1c(N(C)C)nc2cnnc(C(=O)O)c2c1C(F)F + [H] (hydrogen atom), 129.6
C-O: [C]#C + CN(C)c1nc2cnnc(C(=O)O)c2c(C(F)F)c1B([O])O, 119.7
O-H: C#COB([O])c1c(N(C)C)nc2cnnc(C(=O)O)c2c1C(F)F + [H] (hydrogen atom), 116.2
C-B: C#CO[B]O + CN(C)c1[c]c(C(F)F)c2c(C(=O)O)nncc2n1, 112.0
O-H: C#COB(O)c1c(N(C)C)nc2cnnc(C([O])=O)c2c1C(F)F + [H] (hydrogen atom), 110.5
C-O: C#COB(O)c1c(N(C)C)nc2cnnc([C]=O)c2c1C(F)F + [OH] (hydroxyl radical), 109.9
C-H: C#COB(O)c1c(N(C)C)nc2[c]nnc(C(=O)O)c2c1C(F)F + [H] (hydrogen atom), 109.1
C-F: C#COB(O)c1c(N(C)C)nc2cnnc(C(=O)O)c2c1[CH]F + [F] (fluorine atom), 109.0
B-O: C#C[O] + CN(C)c1nc2cnnc(C(=O)O)c2c(C(F)F)c1[B]O, 100.7
C-C: C#COB(O)c1[c]c2c(C(=O)O)nncc2nc1N(C)C + F[CH]F, 99.7
C-N: C#COB(O)c1[c]nc2cnnc(C(=O)O)c2c1C(F)F + C[N]C, 98.5
C-H: C#COB(O)c1c(N(C)C)nc2cnnc(C(=O)O)c2c1[C](F)F + [H] (hydrogen atom), 96.2
C-C: C#COB(O)c1c(N(C)C)nc2cnn[c]c2c1C(F)F + O=[C]O, 95.3
C-H: C#COB(O)c1c(N([CH2])C)nc2cnnc(C(=O)O)c2c1C(F)F + [H] (hydrogen atom), 90.1
C-N: C#COB(O)c1c([N]C)nc2cnnc(C(=O)O)c2c1C(F)F + [CH3] (methyl radical), 75.1